Electron affinities of radicals, calculated (gas phase, 298.15 K, machine-learned potential, ±0.5 kcal/mol)

| radical | anion | electron affinity (kcal/mol) |
| --- | --- | --- |
| NC(OC(F)(F)F)c1nccn1C=CC1C[N]1 | NC(OC(F)(F)F)c1nccn1C=CC1C[N-]1 | 37.3 |
| [O]C(=O)COC(=O)NCBr | O=C([O-])COC(=O)NCBr | 99.8 |
| O=C(O)[CH]OC(=O)NCBr | O=C(O)[CH-]OC(=O)NCBr | 47.2 |
| O=C(O)COC(=O)[N]CBr | O=C(O)COC(=O)[N-]CBr | 92.8 |
| [C]#Cc1ccc(C2CC2)s1 | [C-]#Cc1ccc(C2CC2)s1 | 69.0 |
| COc1ccccc1C([O])=O | COc1ccccc1C(=O)[O-] | 81.5 |
| [NH]C(=O)C=CCCN | [NH-]C(=O)C=CCCN | 68.6 |